## Geometry, calculated (gas phase, Å, at the energy minimum)

### CC(=O)C[C@@H]1C[C@H]1CCl, C7H11ClO

20
CC(=O)C[C@@H]1C[C@H]1CCl C7H11ClO
H 1.8038 3.1406 0.9575
H -2.5912 0.0141 0.2777
C -0.4788 -2.4770 -0.9303
H 1.6814 2.0140 2.2967
C 1.4625 1.1101 0.3697
C 2.0741 2.1373 1.2871
O 2.1367 0.3014 -0.2285
H -0.6293 -2.2749 -1.9877
C -0.8341 -1.2918 -0.0994
C -0.0478 1.1474 0.2319
H -2.5342 -0.7066 -1.3936
H -0.6656 -1.4113 0.9629
H 3.1539 2.0293 1.2962
H -0.4825 1.0609 1.2324
H -0.1858 0.0911 -1.6757
H -0.3276 2.1434 -0.1246
Cl -1.5148 -3.8881 -0.5310
C -0.5791 0.0735 -0.6684
C -1.9889 -0.4217 -0.5057
H 0.5473 -2.7915 -0.7670

Rotational constants (GHz): 3.252, 0.555, 0.506

### CC(=O)C[C@@H]1C[C@@H]1CN, C7H13NO

22
CC(=O)C[C@@H]1C[C@@H]1CN C7H13NO
H 0.8454 -0.8397 2.4502
C 0.0791 -1.4199 1.9542
H -0.7681 3.2838 -0.3512
H 0.2722 2.3956 -1.4619
H 0.3862 1.0897 0.7719
H 1.9599 -0.4366 -2.0870
H -1.1811 1.3359 1.5051
H 2.0001 -0.4106 0.4211
C -0.7597 2.5257 -1.1345
C -0.7950 -0.7060 0.9631
H 2.1975 -1.9774 -0.3389
C 0.2644 -1.6569 0.4775
O -2.0625 0.5327 -1.1871
N 1.1531 -0.4879 -1.4796
H -1.8084 -1.0686 0.8731
C 1.4986 -1.1438 -0.2132
C -1.2415 1.2041 -0.6016
C -0.6552 0.7700 0.7280
H -1.3740 2.8407 -1.9722
H -0.3561 -2.2034 2.5552
H 0.4492 -1.0268 -1.9680
H -0.1041 -2.6005 0.0956

Rotational constants (GHz): 2.337, 1.224, 0.994

### CC(=O)C[C@@H]1C[C@H]1CN, C7H13NO

22
CC(=O)C[C@@H]1C[C@H]1CN C7H13NO
H 0.9504 -2.0161 -3.1630
H 1.2198 0.5331 -1.3923
H -0.8170 -1.1647 1.9468
H -1.8986 1.0453 2.0175
H 1.4289 -3.1824 -1.9056
H -1.6398 0.2509 -0.2829
H 0.2080 2.7193 -0.5691
H 2.3350 -1.6674 -2.1437
H 1.0138 1.0074 1.0508
C -0.6468 0.6770 -0.3473
C 0.4445 -1.4334 -1.1683
C -0.8423 0.8478 2.2175
C -0.0611 1.1196 0.9586
C -0.5353 2.1447 -0.0355
H -0.5428 1.5347 3.0103
H 0.2162 -0.6619 3.0826
O -0.0895 -2.0310 -0.2593
H -1.4448 2.6810 0.1933
C 0.2361 0.0533 -1.3838
H -0.1648 0.1884 -2.3936
N -0.7174 -0.5165 2.7208
C 1.3473 -2.1291 -2.1538

Rotational constants (GHz): 2.511, 1.048, 0.792

### CC(=O)C[C@@H]1C[C@H]1Cl, C6H9ClO

17
CC(=O)C[C@@H]1C[C@H]1Cl C6H9ClO
H -0.9061 -0.8525 -0.3422
H -0.7308 0.3521 -2.5630
Cl 0.9580 1.8623 -3.2639
C -0.5324 1.8111 -0.8892
C 0.4975 0.7218 -0.7447
H -1.5370 1.6159 -0.5421
C 0.1273 -0.5829 -0.1044
H 1.5048 1.0641 -0.5581
C 0.2779 -0.5735 1.4054
H 0.4654 -2.6716 1.7730
H 0.7434 -1.3999 -0.4924
C -0.1400 -1.8334 2.1195
O 0.7220 0.3843 1.9965
H -0.0161 -1.7098 3.1904
H -1.1787 -2.0706 1.8894
C -0.0613 1.0529 -2.0889
H -0.1938 2.8297 -0.7853

Rotational constants (GHz): 5.276, 0.673, 0.651

### CC(=O)C[C@@H]1C[C@@H]1O, C6H10O2

18
CC(=O)C[C@@H]1C[C@@H]1O C6H10O2
C -0.1483 0.3409 0.6446
H 2.4771 -1.3613 2.1890
O 1.3143 -1.4194 -0.0432
C -0.8176 -0.0756 -1.8249
H -0.0588 1.1655 1.3529
C 1.7681 -0.5429 2.1176
H -2.5215 0.7220 -0.7047
H 1.0685 -0.5711 2.9532
H -1.0365 -0.2281 0.9332
C -1.6991 1.0241 -1.3363
H -0.3883 0.0269 -2.8140
H -0.3428 -1.7871 -1.1693
O -1.1653 -1.3744 -1.4628
H -1.8932 1.8619 -1.9876
C 1.0186 -0.6134 0.8166
H 2.2952 0.4106 2.1744
H 0.4387 1.5686 -1.0768
C -0.3089 0.8526 -0.7619

Rotational constants (GHz): 4.115, 1.378, 1.146

### CC(=O)C[C@@H]1C[C@@H]1OC(F)(F)F, C7H9F3O2

21
CC(=O)C[C@@H]1C[C@@H]1OC(F)(F)F C7H9F3O2
C 0.8669 -0.9769 0.4692
H 1.7700 0.1869 2.1220
H 2.5088 -0.2004 -0.8429
C -0.5406 -0.6124 0.8396
C 1.8207 0.0557 -0.0521
H 0.9698 -1.9511 0.0140
H 2.8595 -1.1386 1.4947
C -2.8836 -0.3049 -0.1575
H -2.7563 0.7488 -0.4083
C -1.5446 -0.9859 -0.2364
O 1.4214 1.4174 -0.0771
F 0.6404 3.1302 -1.1236
C 0.9148 1.8432 -1.2429
H -3.5775 -0.7636 -0.8544
F 1.7629 1.6844 -2.2610
C 2.0166 -0.4898 1.3168
H -0.8444 -1.1486 1.7445
O -1.2829 -1.8002 -1.0923
F -0.2139 1.2079 -1.5817
H -0.6298 0.4495 1.0719
H -3.2784 -0.3517 0.8573

Rotational constants (GHz): 1.252, 0.730, 0.563